## Reaction energies, calculated (gas phase, 298.15 K, machine-learned potential, ±2 kJ/mol)

| reaction | type | reaction enthalpy (kJ/mol) | ΔG (kJ/mol) |
| --- | --- | --- | --- |
| COC1CC1N(C)C + chlorine, ClCl → COC1C(Cl)C1N(C)C + hydrogen chloride, Cl | chlorination of a saturated carbon | -112 | -110 |
| COC1CC1N(C)C + hydrogen, [H][H] → COC(C)CN(C)C | opening of the three-membered ring with hydrogen | -149 | -117 |
| COC1CC1N(C)C + hydrogen, [H][H] → COCC(C)N(C)C | opening of the three-membered ring with hydrogen | -140 | -108 |
| COC1CC1N(C)C + chlorine, ClCl → CN(C)C1CC1OCCl + hydrogen chloride, Cl | chlorination of a saturated carbon | -136 | -133 |
| COC1CC1OC(C)=O + chlorine, ClCl → COC1CC1(Cl)OC(C)=O + hydrogen chloride, Cl | chlorination of a saturated carbon | -114 | -110 |
| COC1CC1OC(C)=O + water, O → acetic acid, CC(=O)O + COC1CC1O | hydrolysis of the C(=O)-O bond | 14 | 9 |
| COC1CC1OC(C)=O + hydrogen, [H][H] → COCCCOC(C)=O | opening of the three-membered ring with hydrogen | -158 | -124 |
| COC1CC1OC(C)=O + hydrogen, [H][H] → COCC(C)OC(C)=O | opening of the three-membered ring with hydrogen | -167 | -134 |
| COC1CC1OC(C)=O + methane, C → ethane, CC + COC1CC1OC=O | exchange of groups with methane | 42 | 41 |
| COC1CC1OC(C)=O + chlorine, ClCl → COC1C(Cl)C1OC(C)=O + hydrogen chloride, Cl | chlorination of a saturated carbon | -107 | -104 |
| methoxymethylcyclopropane, COCC1CC1 + chlorine, ClCl → COCC1CC1Cl + hydrogen chloride, Cl | chlorination of a saturated carbon | -119 | -117 |
| methoxymethylcyclopropane, COCC1CC1 + methane, C → methylcyclopropane, CC1CC1 + dimethyl ether, COC | exchange of groups with methane | 23 | 17 |
| methoxymethylcyclopropane, COCC1CC1 + hydrogen, [H][H] → COCC(C)C | opening of the three-membered ring with hydrogen | -160 | -127 |
| methoxymethylcyclopropane, COCC1CC1 + hydrogen, [H][H] → CCCCOC | opening of the three-membered ring with hydrogen | -153 | -121 |
| methoxymethylcyclopropane, COCC1CC1 + chlorine, ClCl → COC(Cl)C1CC1 + hydrogen chloride, Cl | chlorination of a saturated carbon | -146 | -143 |
| COCC1CC1B(O)O + chlorine, ClCl → OB(O)C1CC1COCCl + hydrogen chloride, Cl | chlorination of a saturated carbon | -133 | -132 |
| COCC1CC1B(O)O + hydrogen, [H][H] → COCC(C)CB(O)O | opening of the three-membered ring with hydrogen | -139 | -109 |
| COCC1CC1B(O)O + chlorine, ClCl → COC(Cl)C1CC1B(O)O + hydrogen chloride, Cl | chlorination of a saturated carbon | -142 | -143 |
| COCC1CC1B(O)O + methane, C → CC1CC1B(O)O + dimethyl ether, COC | exchange of groups with methane | 28 | 17 |
| COCC1CC1B(O)O + hydrogen, [H][H] → COCCCCB(O)O | opening of the three-membered ring with hydrogen | -141 | -107 |